Relaxed molecules: calculated positions (pm); atoms in the order of the SMILES, hydrogens last

C=C[C@H](O/C=C\c1ccccc1)C(C)C

atom,x (pm),y (pm),z (pm)
C1,-376.9,-124.2,2.1
C2,-266.0,-87.4,-61.7
C3,-128.7,-132.5,-23.2
O4,-48.1,-18.0,9.0
C5,-79.9,43.7,125.5
C6,-11.3,147.1,176.1
C7,106.7,214.8,122.8
C8,164.9,316.2,200.1
C9,277.6,384.5,156.5
C10,334.9,353.1,33.8
C11,278.1,253.0,-44.4
C12,165.4,184.4,-0.9
C13,-55.7,-206.3,-134.8
C14,84.6,-246.0,-90.5
C15,-134.7,-328.8,-179.0
H16,-373.0,-191.2,87.1
H17,-474.3,-89.2,-29.0
H18,-271.0,-19.6,-146.2
H19,-134.5,-197.5,65.0
H20,-166.5,4.4,177.4
H21,-49.1,184.5,270.2
H22,120.8,341.1,295.7
H23,320.6,462.0,218.3
H24,422.7,405.9,-0.6
H25,321.7,228.1,-140.1
H26,122.3,107.3,-62.7
H27,-47.9,-136.6,-219.0
H28,79.3,-315.0,-6.0
H29,137.1,-296.5,-171.5
H30,143.0,-159.5,-60.0
H31,-148.3,-397.7,-95.3
H32,-80.7,-382.0,-257.2
H33,-233.2,-302.6,-217.1

Bonds of each atom but hydrogen, with their lengths:
C1: C2 133.1, H16 108.3, H17 108.1
C2: C1 133.1, C3 149.6, H18 108.5
C3: C2 149.6, O4 143.7, C13 152.4, H19 109.7
O4: C3 143.7, C5 135.6
C5: O4 135.6, C6 134.0, H20 108.3
C6: C5 134.0, C7 146.1, H21 108.1
C7: C6 146.1, C8 140.2, C12 140.3
C8: C7 140.2, C9 138.8, H22 108.2
C9: C8 138.8, C10 139.0, H23 108.0
C10: C9 139.0, C11 139.1, H24 108.1
C11: C10 139.1, C12 138.9, H25 108.1
C12: C7 140.3, C11 138.9, H26 107.8
C13: C3 152.4, C14 152.4, C15 152.3, H27 109.6
C14: C13 152.4, H28 109.2, H29 108.9, H30 108.7
C15: C13 152.3, H31 109.3, H32 108.9, H33 108.8

Double bonds: C1=C2, C5=C6
Aromatic bonds: C7:C8, C7:C12, C8:C9, C9:C10, C10:C11, C11:C12

CC(=O)O/C(CC(C)(C)C)=N/O

atom,x (pm),y (pm),z (pm)
C1,117.9,-270.1,-249.9
C2,52.8,-243.5,-117.9
O3,67.2,-306.7,-17.1
O4,-28.0,-134.1,-126.5
C5,-91.0,-96.3,-8.5
C6,-9.0,-26.6,94.5
C7,14.7,123.6,67.8
C8,-118.1,198.8,63.1
C9,90.1,144.7,-63.4
C10,99.1,177.0,183.2
N11,-215.4,-122.5,-8.0
O12,-276.5,-75.3,108.9
H13,41.4,-283.8,-326.1
H14,178.0,-184.0,-278.6
H15,180.1,-358.5,-242.4
H16,87.0,-77.8,100.6
H17,-59.4,-38.3,190.3
H18,-100.0,305.2,47.2
H19,-181.3,162.6,-17.9
H20,-173.1,186.6,156.4
H21,112.8,250.6,-76.4
H22,31.4,111.8,-149.1
H23,184.4,89.7,-63.7
H24,47.9,163.6,278.5
H25,118.5,283.5,169.8
H26,195.2,125.5,188.6
H27,-366.8,-105.6,97.1

Bonds of each atom but hydrogen, with their lengths:
C1: C2 149.6, H13 108.8, H14 108.9, H15 108.3
C2: C1 149.6, O3 119.8, O4 136.3
O3: C2 119.8
O4: C2 136.3, C5 139.0
C5: O4 139.0, C6 149.0, N11 127.1
C6: C5 149.0, C7 154.4, H16 109.0, H17 108.9
C7: C6 154.4, C8 152.7, C9 152.8, C10 152.6
C8: C7 152.7, H18 109.1, H19 108.9, H20 109.0
C9: C7 152.8, H21 109.1, H22 109.0, H23 109.2
C10: C7 152.6, H24 109.0, H25 109.1, H26 109.2
N11: C5 127.1, O12 140.1
O12: N11 140.1, H27 96.0

Double bonds: C2=O3, C5=N11